Computed conformers (isolated molecules, atoms numbered as in the SMILES, hydrogens last, machine-learned potential, ±0.1 kcal/mol):

**N=C(CO)Cc1ccccc1**

conformer: shape | relative energy (kcal/mol)
- 1: N1-C2-C3-O4 -1°; C2-C3-O4-H15 1°; N1-C2-C5-C6 -1°; C2-C5-C6-C7 -90°; hydrogen bond O4-H···N1 1.99 Å | 0.00
- 2: N1-C2-C3-O4 -1°; C2-C3-O4-H15 0°; N1-C2-C5-C6 -120°; C2-C5-C6-C7 -119°; hydrogen bond O4-H···N1 1.99 Å | 1.29
- 3: N1-C2-C3-O4 -2°; C2-C3-O4-H15 1°; N1-C2-C5-C6 -121°; C2-C5-C6-C7 -112°; hydrogen bond O4-H···N1 1.99 Å | 1.30
- 4: N1-C2-C3-O4 -7°; C2-C3-O4-H15 -78°; N1-C2-C5-C6 105°; C2-C5-C6-C7 -62°; hydrogen bond N1-H···O4 2.26 Å | 2.72

**CNc1nnc(NC(C)=O)nc1O**

- 1: C1-N2-C3-N4 -12°; N5-C6-N7-C8 1°; C6-N7-C8-C9 -1°; N11-C12-O13-H22 0° | 0.00
- 2: C1-N2-C3-N4 -12°; N5-C6-N7-C8 180°; C6-N7-C8-C9 1°; N11-C12-O13-H22 0° | 1.11
- 3: C1-N2-C3-N4 12°; N5-C6-N7-C8 -178°; C6-N7-C8-C9 178°; N11-C12-O13-H22 0° | 2.41
- 4: C1-N2-C3-N4 132°; N5-C6-N7-C8 1°; C6-N7-C8-C9 -1°; N11-C12-O13-H22 1° | 3.60
- 5: C1-N2-C3-N4 -133°; N5-C6-N7-C8 -179°; C6-N7-C8-C9 0°; N11-C12-O13-H22 -1° | 4.51